Tautomeric equilibria (calculated, gas phase, 298.15 K, ±3 kJ/mol)

tautomer A                tautomer B                ΔH (A to B) (kJ/mol)  ΔG (A to B) (kJ/mol)
CC(=O)OCC(CC=O)OC(F)(F)F  CC(=O)OCC(C=CO)OC(F)(F)F  30                    29
CC(=O)OCC(CC=O)OC(F)(F)F  C=C(O)OCC(CC=O)OC(F)(F)F  114                   112
CC(=O)OCC(CC=O)OC(F)(F)F  C=C(O)OCC(C=CO)OC(F)(F)F  146                   147